Molecules relaxed and distorted: calculated positions (Å); atoms in the order of the SMILES, hydrogens last

CC(=O)N/C=C/C=C\Cl

Relaxed:
17
positions
C -2.976 1.253 1.239
C -1.502 0.975 1.374
O -0.854 1.316 2.341
N -0.932 0.327 0.304
C 0.420 0.025 0.250
C 1.002 -0.606 -0.782
C 2.415 -0.898 -0.788
C 3.090 -1.520 -1.761
Cl 2.344 -2.090 -3.212
H -3.457 0.639 0.480
H -3.108 2.302 0.978
H -3.451 1.085 2.201
H -1.518 0.059 -0.467
H 0.966 0.348 1.125
H 0.415 -0.913 -1.639
H 2.995 -0.587 0.073
H 4.148 -1.714 -1.717

1799 meV higher:
17
positions
C -2.914 1.207 1.225
C -1.507 0.927 1.331
O -0.905 1.390 2.430
N -0.910 0.268 0.293
C 0.444 0.056 0.340
C 0.952 -0.591 -0.800
C 2.450 -0.949 -0.837
C 3.100 -1.472 -1.746
Cl 2.427 -1.983 -3.249
H -3.522 0.641 0.488
H -3.115 2.268 0.935
H -3.413 1.116 2.173
H -1.477 0.052 -0.427
H 0.959 0.378 1.111
H 0.370 -0.885 -1.606
H 3.019 -0.590 0.063
H 4.152 -1.696 -1.813

C=CCOCOCBr

Relaxed:
17
positions
C 1.265 -1.557 2.002
C 1.571 -0.404 1.408
C 0.552 0.619 1.023
O 0.583 0.894 -0.381
C 0.078 -0.145 -1.157
O -1.329 -0.270 -1.041
C -2.027 0.825 -1.490
Br -2.020 0.973 -3.461
H 2.028 -2.270 2.278
H 0.239 -1.809 2.234
H 2.601 -0.166 1.169
H -0.447 0.297 1.323
H 0.769 1.575 1.496
H 0.466 -1.114 -0.848
H 0.347 0.082 -2.188
H -3.068 0.704 -1.221
H -1.610 1.766 -1.147

8875 meV higher:
17
positions
C 1.194 -1.743 1.891
C 1.645 -0.507 1.312
C 0.298 0.654 1.046
O 0.499 0.828 -0.365
C -0.040 -0.110 -1.231
O -1.287 -0.466 -0.983
C -1.910 0.764 -1.520
Br -1.989 1.086 -3.596
H 1.893 -2.413 2.408
H 0.426 -1.738 2.144
H 2.684 -0.113 1.284
H -0.404 0.283 1.328
H 0.813 1.396 1.381
H 0.545 -1.332 -0.888
H 0.502 0.178 -2.169
H -3.102 0.746 -1.243
H -1.548 1.650 -1.186

CC#C[C@H]1N[C@@H]1C(N)=O

250 meV higher:
17
positions
C 2.195 0.514 3.064
C 1.227 0.378 2.002
C 0.376 0.302 1.156
C -0.633 0.114 0.133
N -0.618 1.090 -1.051
C -0.196 -0.304 -1.289
C -1.068 -1.162 -2.073
N -2.263 -0.599 -2.358
O -0.758 -2.278 -2.438
H 3.008 -0.150 2.932
H 2.650 1.558 3.087
H 1.769 0.386 4.034
H -1.625 -0.177 0.424
H 0.204 1.669 -0.954
H 0.882 -0.495 -1.405
H -2.401 0.417 -2.225
H -2.914 -1.104 -2.961

Relaxed:
17
positions
C 2.210 0.534 3.060
C 1.212 0.388 2.006
C 0.385 0.253 1.138
C -0.601 0.116 0.098
N -0.606 1.074 -1.021
C -0.165 -0.304 -1.266
C -1.066 -1.164 -2.099
N -2.272 -0.607 -2.370
O -0.729 -2.279 -2.445
H 3.025 -0.173 2.921
H 2.627 1.540 3.058
H 1.763 0.354 4.036
H -1.592 -0.177 0.415
H 0.201 1.682 -0.942
H 0.887 -0.510 -1.396
H -2.389 0.379 -2.212
H -2.891 -1.105 -2.983

CC#CCSSCCc1ccccc1

Relaxed:
28
positions
C 0.389 1.263 2.781
C 0.933 -0.087 2.669
C 1.386 -1.199 2.555
C 1.933 -2.538 2.389
S 1.421 -3.351 0.835
S 2.463 -2.341 -0.584
C 1.428 -0.884 -0.922
C 0.034 -1.219 -1.438
C -0.804 0.027 -1.526
C -0.886 0.762 -2.707
C -1.623 1.942 -2.761
C -2.287 2.401 -1.630
C -2.214 1.674 -0.446
C -1.476 0.497 -0.396
H 0.226 1.690 1.792
H 1.074 1.911 3.326
H -0.564 1.255 3.307
H 3.021 -2.527 2.419
H 1.574 -3.204 3.175
H 1.373 -0.285 -0.017
H 1.997 -0.324 -1.668
H 0.110 -1.703 -2.412
H -0.430 -1.927 -0.752
H -0.375 0.405 -3.592
H -1.680 2.497 -3.686
H -2.863 3.316 -1.671
H -2.735 2.021 0.436
H -1.421 -0.072 0.525

2643 meV higher:
28
positions
C 0.365 1.254 2.760
C 0.919 -0.088 2.672
C 1.425 -1.166 2.536
C 1.896 -2.510 2.425
S 1.370 -3.398 0.823
S 2.464 -2.400 -0.588
C 1.398 -0.882 -0.952
C -0.018 -1.151 -1.421
C -0.754 0.035 -1.557
C -0.936 0.823 -2.779
C -1.602 1.970 -2.817
C -2.282 2.360 -1.610
C -2.260 1.765 -0.493
C -1.446 0.387 -0.358
H 0.219 1.647 1.855
H 1.058 1.982 3.319
H -0.572 1.281 3.371
H 3.055 -2.568 2.386
H 1.504 -3.242 3.185
H 1.373 -0.382 0.020
H 2.010 -0.339 -1.635
H 0.094 -1.723 -2.371
H -0.463 -1.935 -0.759
H -0.351 0.355 -3.658
H -1.669 2.432 -3.728
H -2.827 3.323 -1.719
H -2.682 2.010 0.427
H -1.398 -0.052 0.512

C=C[C@H](Cl)S/C=C\S(C)(=O)=O

6472 meV higher:
20
positions
C -0.018 0.157 3.468
C 0.714 -0.180 2.523
C 1.484 1.124 1.867
Cl 0.861 2.688 2.185
S 1.344 0.722 -0.065
C -0.325 0.826 -0.267
C -0.988 0.433 -1.117
S -0.521 -0.059 -2.798
C -0.514 -1.898 -2.714
O -1.219 0.548 -3.693
O 0.872 0.461 -2.738
H -0.393 1.094 3.704
H -0.539 -0.814 4.001
H 1.307 -0.943 2.408
H 2.644 1.086 2.080
H -0.918 1.023 0.773
H -2.176 0.375 -1.263
H -1.584 -2.067 -2.659
H 0.063 -2.307 -1.878
H -0.204 -2.003 -3.599

Relaxed:
20
positions
C -0.112 0.066 3.481
C 0.866 -0.046 2.587
C 1.485 1.065 1.800
Cl 0.863 2.673 2.261
S 1.380 0.782 0.008
C -0.350 0.718 -0.127
C -1.082 0.405 -1.204
S -0.397 -0.026 -2.751
C -0.530 -1.787 -2.787
O -1.249 0.498 -3.776
O 1.001 0.302 -2.720
H -0.543 1.023 3.735
H -0.490 -0.812 3.984
H 1.284 -1.019 2.352
H 2.558 1.098 1.979
H -0.875 0.988 0.782
H -2.161 0.435 -1.173
H -1.576 -2.067 -2.703
H 0.061 -2.199 -1.975
H -0.130 -2.097 -3.750

O=C[C@H]1COCO1

1049 meV higher:
13
positions
O -1.698 1.977 0.782
C -1.551 0.787 0.641
C -0.681 0.223 -0.397
C 0.766 0.847 -0.335
O 1.421 -0.192 0.599
C 0.880 -1.368 -0.007
O -0.469 -1.205 -0.239
H -2.216 -0.052 1.084
H -1.040 0.462 -1.378
H 0.792 1.732 0.236
H 1.325 0.835 -1.177
H 1.460 -1.692 -0.886
H 1.020 -2.294 0.823

Relaxed:
13
positions
O -1.705 1.927 0.862
C -1.586 0.750 0.633
C -0.629 0.213 -0.412
C 0.783 0.779 -0.259
O 1.406 -0.196 0.561
C 0.905 -1.404 0.069
O -0.467 -1.186 -0.222
H -2.171 -0.017 1.168
H -1.049 0.415 -1.400
H 0.800 1.740 0.244
H 1.288 0.844 -1.226
H 1.428 -1.693 -0.850
H 0.997 -2.171 0.833